## Conformers of CC(=O)c1c(O)nnc2c(CSC3CCCCC3)n[nH]c12 (calculated, gas phase, atoms numbered as in the SMILES, hydrogens last, from a machine-learned potential, ±0.1 kcal/mol)

| conformer | shape | relative energy (kcal/mol) |
| --- | --- | --- |
| 1 | C1-C2-C4-C5 -1°; C4-C5-O6-H25 -180°; C9-C10-C11-S12 84°; C10-C11-S12-C13 65°; C11-S12-C13-C14 -174°; S12 on C13 equatorial | 0.00 |
| 2 | C1-C2-C4-C5 0°; C4-C5-O6-H25 -180°; C9-C10-C11-S12 78°; C10-C11-S12-C13 61°; C11-S12-C13-C14 -171°; S12 on C13 axial | 1.08 |
| 3 | C1-C2-C4-C5 0°; C4-C5-O6-H25 180°; C9-C10-C11-S12 -69°; C10-C11-S12-C13 -65°; C11-S12-C13-C14 84°; S12 on C13 equatorial | 1.31 |
| 4 | C1-C2-C4-C5 -1°; C4-C5-O6-H25 -180°; C9-C10-C11-S12 87°; C10-C11-S12-C13 -72°; C11-S12-C13-C14 -68°; S12 on C13 axial | 1.49 |